Calculated electron affinities of radicals (gas phase, 298.15 K, machine-learned potential, ±2 kJ/mol)

| radical | anion | electron affinity (kJ/mol) |
| --- | --- | --- |
| C=C(C(C)=O)C1=NN=C(SC)[N]1 | C=C(C(C)=O)c1nnc(SC)[n-]1 | 326 |